**Calculated bond strengths (gas phase, 298.15 K, ±2 kJ/mol)**

CC#CCC(=S)OC:

bond: radicals formed | bond dissociation enthalpy (kJ/mol)
C-C: methyl radical, [CH3] + [C]#CCC(=S)OC | 527
C-C: [C]#CC + [CH2]C(=S)OC | 466
C-H: [CH2]OC(=S)CC#CC + hydrogen atom, [H] | 416
C-O: CC#CC[C]=S + methoxy radical, C[O] | 403
C-H: [CH2]C#CCC(=S)OC + hydrogen atom, [H] | 381
C-H: CC#C[CH]C(=S)OC + hydrogen atom, [H] | 332
C-C: [CH2]C#CC + CO[C]=S | 318
C-O: CC#CCC([O])=S + methyl radical, [CH3] | 253

CC#CCC(=S)OC(C)=O:

C-C: methyl radical, [CH3] + [C]#CCC(=S)OC(C)=O | 528
C-C: [C]#CC + [CH2]C(=S)OC(C)=O | 450
C-H: [CH2]C(=O)OC(=S)CC#CC + hydrogen atom, [H] | 413
C-C: CC#CCC(=S)O[C]=O + methyl radical, [CH3] | 384
C-H: [CH2]C#CCC(=S)OC(C)=O + hydrogen atom, [H] | 381
C-O: CC#CC[C]=S + CC([O])=O | 358
C-H: CC#C[CH]C(=S)OC(C)=O + hydrogen atom, [H] | 320
C-C: [CH2]C#CC + CC(=O)O[C]=S | 311
C-O: CC#CCC([O])=S + acetyl radical, C[C]=O | 262

CC#CCC(O)=S:

C-C: methyl radical, [CH3] + [C]#CCC(O)=S | 529
C-C: [C]#CC + [CH2]C(O)=S | 460
C-O: CC#CC[C]=S + hydroxyl radical, [OH] | 438
C-H: [CH2]C#CCC(O)=S + hydrogen atom, [H] | 382
O-H: CC#CCC([O])=S + hydrogen atom, [H] | 342
C-H: CC#C[CH]C(O)=S + hydrogen atom, [H] | 328
C-C: [CH2]C#CC + O[C]=S | 324

CC(=O)C(=S)Cc1ccc([N+](=O)[O-])cc1:

C-H: CC(=O)C(=S)Cc1c[c]c([N+](=O)[O-])cc1 + hydrogen atom, [H] | 483
C-H: CC(=O)C(=S)Cc1[c]cc([N+](=O)[O-])cc1 + hydrogen atom, [H] | 476
C-H: [CH2]C(=O)C(=S)Cc1ccc([N+](=O)[O-])cc1 + hydrogen atom, [H] | 399
C-C: [CH2]C(=S)C(C)=O + O=[N+]([O-])c1cc[c]cc1 | 355
C-C: acetyl radical, C[C]=O + O=[N+]([O-])c1ccc(C[C]=S)cc1 | 325
C-H: CC(=O)C(=S)[CH]c1ccc([N+](=O)[O-])cc1 + hydrogen atom, [H] | 325
C-N: CC(=O)C(=S)Cc1cc[c]cc1 + O=[N+][O-] | 308
C-C: CC(=O)[C]=S + [CH2]c1ccc([N+](=O)[O-])cc1 | 287
C-C: methyl radical, [CH3] + O=[C]C(=S)Cc1ccc([N+](=O)[O-])cc1 | 286

CC(=O)CC(=S)CC(=O)O:

O-H: CC(=O)CC(=S)CC([O])=O + hydrogen atom, [H] | 464
C-O: CC(=O)CC(=S)C[C]=O + hydroxyl radical, [OH] | 454
C-H: [CH2]C(=O)CC(=S)CC(=O)O + hydrogen atom, [H] | 406
C-C: methyl radical, [CH3] + O=[C]CC(=S)CC(=O)O | 355
C-H: CC(=O)[CH]C(=S)CC(=O)O + hydrogen atom, [H] | 341
C-H: CC(=O)CC(=S)[CH]C(=O)O + hydrogen atom, [H] | 341
C-C: [CH2]C(C)=O + O=C(O)C[C]=S | 339
C-C: CC(=O)C[C]=S + [CH2]C(=O)O | 336
C-C: [CH2]C(=S)CC(C)=O + O=[C]O | 312
C-C: acetyl radical, C[C]=O + [CH2]C(=S)CC(=O)O | 277

CC(=O)CC(=S)CO:

O-H: CC(=O)CC(=S)C[O] + hydrogen atom, [H] | 444
C-H: [CH2]C(=O)CC(=S)CO + hydrogen atom, [H] | 403
C-C: methyl radical, [CH3] + O=[C]CC(=S)CO | 355
C-C: CC(=O)C[C]=S + [CH2]O | 349
C-H: CC(=O)[CH]C(=S)CO + hydrogen atom, [H] | 346
C-C: [CH2]C(C)=O + OC[C]=S | 334
C-O: [CH2]C(=S)CC(C)=O + hydroxyl radical, [OH] | 328
C-H: CC(=O)CC(=S)[CH]O + hydrogen atom, [H] | 289
C-C: acetyl radical, C[C]=O + [CH2]C(=S)CO | 278

CC(=O)CC(=S)S(C)(=O)=O:

C-H: [CH2]S(=O)(=O)C(=S)CC(C)=O + hydrogen atom, [H] | 436
C-H: [CH2]C(=O)CC(=S)S(C)(=O)=O + hydrogen atom, [H] | 406
C-C: methyl radical, [CH3] + CS(=O)(=O)C(=S)C[C]=O | 357
C-H: CC(=O)[CH]C(=S)S(C)(=O)=O + hydrogen atom, [H] | 353
C-C: [CH2]C(C)=O + CS(=O)(=O)[C]=S | 336
C-S: CC(=O)CC(=S)[S](=O)=O + methyl radical, [CH3] | 298
C-C: acetyl radical, C[C]=O + [CH2]C(=S)S(C)(=O)=O | 268
C-S: CC(=O)C[C]=S + C[S](=O)=O | 256

CC(=O)CC(=S)[Si](C)(C)C:

C-H: [CH2][Si](C)(C)C(=S)CC(C)=O + hydrogen atom, [H] | 422
C-H: [CH2]C(=O)CC(=S)[Si](C)(C)C + hydrogen atom, [H] | 403
C-Si: CC(=O)CC(=S)[Si](C)C + methyl radical, [CH3] | 358
C-C: methyl radical, [CH3] + C[Si](C)(C)C(=S)C[C]=O | 354
C-Si: CC(=O)C[C]=S + C[Si](C)C | 352
C-H: CC(=O)[CH]C(=S)[Si](C)(C)C + hydrogen atom, [H] | 337
C-C: [CH2]C(C)=O + C[Si](C)(C)[C]=S | 298
C-C: acetyl radical, C[C]=O + [CH2]C(=S)[Si](C)(C)C | 266